A distorted molecule: calculated forces (hartree/bohr, ±0.00018) and positions (bohr); atoms in the order of the SMILES, hydrogens last

# C=C/C=C(/C(=O)O)C(=O)C=C

Energy above the relaxed shape: 0.0601 hartree

atom Fx Fy Fz x y z
C1 0.0255 -0.1812 0.0392 -5.336 1.145 2.396
C2 -0.0434 0.1080 -0.0064 -3.035 0.248 1.662
C3 0.0655 -0.0788 -0.0245 -1.403 2.152 0.538
C4 -0.0194 0.0029 0.0154 0.982 1.699 -0.500
C5 0.0325 -0.0719 0.0112 2.400 4.104 -1.380
O6 -0.0209 0.0567 -0.0131 1.230 5.893 -1.909
O7 -0.0166 -0.0373 0.0115 4.954 3.866 -1.555
C8 -0.0188 0.0086 0.0000 2.225 -0.854 -0.611
O9 -0.0043 -0.0056 -0.0031 4.533 -0.991 -0.419
C10 0.0398 0.0651 0.0059 0.550 -3.183 -1.121
C11 0.0616 -0.0572 0.0252 1.662 -5.355 -0.936
H12 0.0263 0.0287 -0.0209 -6.696 -0.279 3.401
H13 -0.0396 0.1267 -0.0174 -5.996 2.803 2.240
H14 0.0201 -0.0644 0.0114 -2.481 -1.520 2.013
H15 -0.0240 0.0537 0.0021 -1.942 3.975 0.309
H16 -0.0031 0.0419 -0.0077 5.301 1.973 -1.081
H17 -0.0209 -0.0048 -0.0048 -1.254 -2.743 -1.828
H18 -0.0628 0.0129 -0.0218 3.845 -5.622 -0.201
H19 0.0025 -0.0041 -0.0022 0.617 -7.067 -1.299

Bond to hydrogen, length, relaxed length, force on H away from its neighbour:
C1–H12 2.211 2.041 -0.0442
C1–H13 1.791 2.046 0.1334
C2–H14 1.886 2.042 0.0684
C3–H15 1.915 2.049 0.0576
O7–H16 1.982 1.850 -0.0424
C10–H17 1.987 2.042 0.0196
C11–H18 2.319 2.042 -0.0675
C11–H19 2.038 2.040 0.0026